## Calculated conformers of COC(=O)n1nnc(COc2csnn2)n1 (gas phase, atoms numbered as in the SMILES, hydrogens last, ±0.1 kcal/mol)

conformer: shape | ΔE (kcal/mol)
1: C1-O2-C3-O4 0°; O2-C3-N5-N6 1°; N7-C8-C9-O10 -174°; C8-C9-O10-C11 71°; C9-O10-C11-C12 -171° | 0.00
2: C1-O2-C3-O4 0°; O2-C3-N5-N6 1°; N7-C8-C9-O10 87°; C8-C9-O10-C11 -179°; C9-O10-C11-C12 -179° | 0.13
3: C1-O2-C3-O4 0°; O2-C3-N5-N6 -179°; N7-C8-C9-O10 87°; C8-C9-O10-C11 -179°; C9-O10-C11-C12 -180° | 0.32
4: C1-O2-C3-O4 0°; O2-C3-N5-N6 -1°; N7-C8-C9-O10 -27°; C8-C9-O10-C11 -65°; C9-O10-C11-C12 173° | 0.40
5: C1-O2-C3-O4 -1°; O2-C3-N5-N6 -178°; N7-C8-C9-O10 36°; C8-C9-O10-C11 66°; C9-O10-C11-C12 -172° | 0.55